A relaxed molecule, computed positions (bohr). Atoms in the order of the SMILES, hydrogens last

atom  x (bohr)  y (bohr)  z (bohr)
C1    -4.525    0.001     -2.724
C2    -2.433    -1.296    -3.248
C3    0.178     -0.217    -3.097
C4    1.932     -1.620    -1.295
Br5   2.525     -5.067    -2.541
C6    0.970     -1.769    1.413
C7    0.700     0.807     2.599
C8    -1.538    1.654     3.392
C9    3.071     2.341     2.881
H10   -6.373    -0.856    -2.890
H11   -4.444    1.954     -2.121
H12   -2.580    -3.252    -3.840
H13   1.045     -0.209    -4.968
H14   0.069     1.744     -2.450
H15   3.806     -0.783    -1.359
H16   2.303     -2.894    2.516
H17   -0.844    -2.746    1.435
H18   -3.231    0.532     3.172
H19   -1.720    3.486     4.282
H20   2.709     4.073     3.925
H21   3.860     2.856     1.047
H22   4.521     1.265     3.878

Bonds of each atom but hydrogen, with their lengths:
C1: C2 2.517, H10 2.044, H11 2.046
C2: C1 2.517, C3 2.829, H12 2.049
C3: C2 2.829, C4 2.880, H13 2.062, H14 2.068
C4: C3 2.880, Br5 3.713, C6 2.878, H15 2.053
Br5: C4 3.713
C6: C4 2.878, C7 2.849, H16 2.064, H17 2.060
C7: C6 2.849, C8 2.521, C9 2.838
C8: C7 2.521, H18 2.043, H19 2.045
C9: C7 2.838, H20 2.054, H21 2.062, H22 2.063

Double bonds: C1=C2, C7=C8

SMILES: C=CC[C@H](Br)CC(=C)C